# Isomers (computed, gas phase, 298.15 K, from a machine-learned potential, ±0.8 kcal/mol)

## C13H16O3S

isomer: ΔH relative to the lowest isomer listed (kcal/mol)
CS(=O)(=O)[C@@H]1CC[C@H](Cc2ccccc2)C1=O: 0.0
C=CO[C@@H](/C=C/S(C)(=O)=O)Cc1ccccc1: 39.9

## C19H30NOP

CP(C)C1(N(C(=O)c2ccccc2)C(C)(C)C)CCCCC1: 0.0
CP(C)[C@@H]1CC[C@@H](/N=C(\c2ccccc2)C(C)(C)C)COC1: 7.6